**Computed geometry and vibrations (isolated molecules, Å, at the energy minimum)**

CC(=O)O[C@@H](C#N)Cc1cccs1, C9H9NO2S

Vibrational wavenumbers, cm⁻¹: 9, 22, 52, 69, 90, 101, 158, 185, 253, 280, 302, 394, 399, 473, 537, 561, 582, 609, 621, 663, 706, 714, 764, 842, 845, 872, 917, 946, 981, 1013, 1052, 1070, 1074, 1100, 1108, 1189, 1234, 1252, 1281, 1307, 1368, 1391, 1403, 1413, 1476, 1480, 1483, 1486, 1580, 1823, 2295, 3059, 3066, 3097, 3114, 3142, 3187, 3208, 3227, 3255
Zero-point energy: 103.2 kcal/mol
Entropy at 298.15 K (vibrations below 60 cm^-1 counted as 60): 483.0 J/(mol K)
Rotational constants (GHz): 1.074, 0.500, 0.388

22
CC(=O)O[C@@H](C#N)Cc1cccs1
C 0.9978 0.4145 -1.1103
C -1.5143 -0.6030 1.6905
C 2.0630 -0.1962 -1.7135
C 3.1341 0.7881 0.0847
H -0.8741 -1.4538 -0.5058
C -0.4267 0.3883 -1.5637
C -2.6516 -0.6356 -1.2410
H -2.4195 0.9090 2.8745
C -1.3095 -0.4675 -0.6601
H 1.9676 -0.7696 -2.6238
N -3.6946 -0.7478 -1.7260
C -1.5757 0.2252 2.9336
H -0.4636 -0.0306 -2.5695
H 4.2404 -0.3833 -1.3491
O -1.5328 -1.7998 1.6237
H -1.6750 -0.4248 3.7946
S 1.5018 1.2530 0.3072
H 3.8859 1.1051 0.7872
H -0.6682 0.8211 3.0113
H -0.8539 1.3904 -1.6101
C 3.2909 0.0151 -1.0285
O -1.4219 0.2022 0.5940

FC(F)(F)c1ccc(/C=C(/C2CC2)[C@@H]2CO2)cc1, C14H13F3O

Vibrational wavenumbers, cm⁻¹: 3, 39, 42, 51, 77, 102, 131, 160, 174, 206, 234, 255, 325, 344, 368, 407, 415, 435, 478, 517, 541, 584, 605, 637, 652, 665, 738, 760, 772, 799, 822, 838, 849, 853, 867, 899, 908, 945, 946, 982, 1002, 1010, 1036, 1054, 1084, 1090, 1098, 1117, 1131, 1135, 1167, 1176, 1183, 1202, 1204, 1208, 1210, 1230, 1258, 1294, 1318, 1343, 1352, 1359, 1411, 1441, 1449, 1473, 1514, 1526, 1557, 1618, 1665, 1691, 3117, 3144, 3148, 3151, 3154, 3156, 3183, 3192, 3208, 3213, 3214, 3236, 3248
Zero-point energy: 150.7 kcal/mol
Entropy at 298.15 K (vibrations below 60 cm^-1 counted as 60): 538.9 J/(mol K)
Rotational constants (GHz): 1.053, 0.171, 0.157

31
FC(F)(F)c1ccc(/C=C(/C2CC2)[C@@H]2CO2)cc1
C -1.0444 -0.1549 3.7513
C -0.1527 -0.8480 1.4066
H 2.3042 -3.3170 0.9364
C -0.0076 1.9104 -4.6648
C -0.8817 0.0478 0.7188
C 0.8547 1.2359 -2.4237
C -1.5281 1.2254 -2.7924
F -1.0967 2.4717 -5.1991
C -0.6324 0.5204 -0.6515
C 0.3944 -0.5579 3.9112
H -2.7229 0.6005 -1.1309
F 0.9828 2.8075 -4.7425
H -1.2412 0.8313 3.3599
H 1.5099 0.6371 -0.4778
C 0.9787 -1.5690 0.7669
H -1.7520 -0.5017 4.4882
H -2.3751 1.4076 -3.4369
H 1.1490 0.1450 3.5934
H 0.9098 -1.6881 -0.3076
H -1.7540 0.4684 1.2064
O 2.3046 -1.2107 1.2081
C 1.8199 -2.5233 1.4910
F 0.3365 0.8894 -5.4653
C -1.7187 0.7715 -1.4952
C -0.4537 -1.1747 2.8242
C -0.2381 1.4547 -3.2562
H 1.6273 -2.7164 2.5377
H 1.8542 1.4388 -2.7808
H -0.7475 -2.2025 2.9986
C 0.6586 0.7756 -1.1297
H 0.6625 -1.1748 4.7555

NS(=O)(=O)c1nc([N+](=O)[O-])cc(NCC(=O)O)c1CCO, C9H12N4O7S

Vibrational wavenumbers, cm⁻¹: 21, 33, 38, 53, 57, 66, 85, 122, 126, 136, 147, 177, 201, 204, 226, 236, 276, 298, 310, 325, 360, 378, 434, 449, 463, 504, 510, 519, 532, 542, 567, 587, 598, 636, 638, 658, 661, 696, 743, 770, 778, 806, 872, 881, 884, 912, 918, 964, 1001, 1034, 1065, 1110, 1120, 1134, 1165, 1177, 1196, 1206, 1233, 1254, 1267, 1284, 1329, 1359, 1372, 1380, 1395, 1405, 1418, 1455, 1462, 1478, 1504, 1517, 1522, 1562, 1605, 1608, 1616, 1656, 1824, 3020, 3020, 3037, 3063, 3077, 3126, 3249, 3526, 3625, 3630, 3752, 3770
Zero-point energy: 151.5 kcal/mol
Entropy at 298.15 K (vibrations below 60 cm^-1 counted as 60): 625.2 J/(mol K)
Rotational constants (GHz): 0.358, 0.200, 0.139

33
NS(=O)(=O)c1nc([N+](=O)[O-])cc(NCC(=O)O)c1CCO
H -0.7053 -0.3203 -2.3658
S 1.8595 2.5666 -1.2393
O 2.5086 2.0246 -2.3846
O 0.7350 3.4418 -1.3852
H -1.6327 -1.3740 -0.8055
O -3.0819 -4.2990 0.9711
N -0.9907 -1.5963 -0.0640
C 1.3582 1.1693 -0.2257
C -0.5391 0.6176 -1.8277
H -2.5534 0.5370 -0.9983
C 0.2981 0.3594 -0.6082
O 3.6052 0.5554 2.9667
O -1.7952 2.3471 -0.6178
H -1.6331 -2.2958 1.8204
N 2.9612 3.3737 -0.3722
O 2.4337 -1.1899 3.5027
H -0.6668 -3.4434 0.8987
C -2.6794 -3.2494 0.2481
H -3.8994 -4.6242 0.5726
H -0.0019 1.2643 -2.5173
C 0.0169 -0.7414 0.2377
N 2.1327 0.9968 0.8458
C -1.8979 1.2526 -1.4954
C 0.8155 -0.9408 1.3724
C 1.8331 -0.0396 1.5922
H -2.3781 1.5340 -2.4368
H 2.5530 3.8244 0.4355
N 2.7006 -0.2343 2.7856
O -3.2574 -2.8308 -0.7193
H 0.6664 -1.7573 2.0583
C -1.4145 -2.6519 0.8086
H 3.7476 2.7920 -0.1140
H -1.0985 2.9318 -0.9394

NC(=O)c1nn[nH]c1C#COc1ccccn1, C10H7N5O2

Vibrational wavenumbers, cm⁻¹: 24, 42, 59, 74, 106, 112, 188, 198, 217, 279, 301, 349, 354, 399, 422, 427, 467, 522, 536, 600, 608, 608, 619, 664, 688, 690, 719, 751, 794, 801, 820, 920, 986, 1007, 1016, 1024, 1063, 1078, 1083, 1105, 1129, 1174, 1208, 1227, 1276, 1299, 1312, 1338, 1376, 1412, 1467, 1508, 1510, 1614, 1626, 1643, 1651, 1749, 2356, 3187, 3193, 3204, 3220, 3598, 3656, 3744
Zero-point energy: 106.4 kcal/mol
Entropy at 298.15 K (vibrations below 60 cm^-1 counted as 60): 504.8 J/(mol K)
Rotational constants (GHz): 1.064, 0.242, 0.197

24
NC(=O)c1nn[nH]c1C#COc1ccccn1
C 0.3006 -1.6381 -0.8472
H 3.7627 -2.6702 3.2417
N -2.3697 3.1013 -0.8251
C -1.4460 -0.2166 -2.1655
H 3.2435 -0.4104 4.1442
N 2.5225 -2.5041 1.6142
C 2.7751 -0.7566 3.2354
C 1.6761 -1.7219 0.9901
H 1.6135 1.0264 2.8898
C 1.8713 0.0379 2.5384
N -2.0772 -0.5826 -3.3046
H -3.0202 3.2733 -1.5703
C 3.0668 -2.0162 2.7346
C -1.9683 1.0365 -1.9115
O 1.1638 -2.3244 -0.1690
H 0.5811 0.1430 0.8068
N -2.8641 1.3421 -2.8904
H -1.9733 -1.4385 -3.8218
C -1.6629 1.9527 -0.7961
O -0.8423 1.6768 0.0658
N -2.9305 0.3610 -3.7357
C -0.5037 -1.0117 -1.4879
H -2.2095 3.7846 -0.1097
C 1.2908 -0.4440 1.3740

N#C[C@@](O)(Cc1ccco1)C1CCC1, C11H13NO2

Vibrational wavenumbers, cm⁻¹: 33, 58, 63, 101, 110, 162, 169, 176, 284, 295, 316, 361, 424, 435, 455, 571, 598, 607, 637, 677, 715, 743, 760, 789, 825, 851, 883, 894, 904, 920, 941, 948, 972, 1001, 1023, 1041, 1058, 1098, 1136, 1146, 1177, 1185, 1213, 1232, 1244, 1258, 1262, 1267, 1281, 1290, 1300, 1329, 1377, 1416, 1429, 1463, 1485, 1492, 1520, 1554, 1652, 2280, 3051, 3058, 3069, 3073, 3074, 3114, 3118, 3131, 3144, 3261, 3272, 3296, 3777
Zero-point energy: 139.1 kcal/mol
Entropy at 298.15 K (vibrations below 60 cm^-1 counted as 60): 476.1 J/(mol K)
Rotational constants (GHz): 1.708, 0.395, 0.386

27
N#C[C@@](O)(Cc1ccco1)C1CCC1
C -1.0571 -1.6088 -1.7607
O 0.8427 2.3560 1.5051
C 2.3824 2.1818 -0.0995
C 0.0302 1.0906 -0.4006
O -0.9375 0.1169 1.6208
C -1.8794 -2.3349 0.0966
C -1.9835 -2.7859 -1.3780
H -2.7730 -2.3702 0.7129
C 1.1141 1.8639 0.2543
C 0.8349 -1.0347 0.5423
H -1.0661 -2.8460 0.6113
H -2.9890 -2.6428 -1.7692
H 0.3621 0.8167 -1.4018
C -0.3710 -0.1842 0.3633
H 3.9267 3.3419 1.0661
N 1.7755 -1.6973 0.6609
H -0.8744 1.6948 -0.4916
H 2.8651 1.9119 -1.0219
H -2.2826 -0.2846 -0.5232
H 1.9136 3.4406 2.9085
H -0.0124 -1.9215 -1.7711
C -1.4266 -0.9519 -0.4135
H -1.2777 -1.0553 -2.6709
C 2.9392 2.9235 0.9937
C 1.9703 2.9952 1.9333
H -1.6442 -3.7888 -1.6235
H -0.3822 0.7729 2.0563

CC(=O)CC(=O)O/N=C/c1ccc(N)cc1, C11H12N2O3

Vibrational wavenumbers, cm⁻¹: 34, 36, 49, 69, 95, 100, 132, 147, 172, 227, 247, 269, 321, 363, 381, 395, 424, 431, 458, 510, 520, 533, 559, 572, 628, 652, 705, 736, 803, 818, 830, 849, 854, 883, 924, 953, 985, 993, 997, 1030, 1030, 1047, 1089, 1149, 1172, 1198, 1228, 1243, 1296, 1306, 1319, 1341, 1363, 1386, 1400, 1450, 1470, 1471, 1488, 1562, 1620, 1655, 1668, 1676, 1777, 1828, 3043, 3076, 3113, 3127, 3147, 3168, 3173, 3177, 3189, 3196, 3580, 3686
Zero-point energy: 136.7 kcal/mol
Entropy at 298.15 K (vibrations below 60 cm^-1 counted as 60): 528.7 J/(mol K)
Rotational constants (GHz): 1.153, 0.249, 0.216

28
CC(=O)CC(=O)O/N=C/c1ccc(N)cc1
H 2.3884 2.8045 -2.7269
H -3.1460 0.5078 1.2426
C -1.3166 -0.2396 0.4326
C -0.9343 -2.6008 0.7009
C -2.1497 -2.7307 1.3555
O 0.4074 3.0286 -0.6131
N -4.1551 -1.7181 2.2544
O 3.9517 0.8655 -2.6327
C 2.5791 2.5609 0.2530
C -0.5015 -1.3619 0.2288
N 1.1708 -0.1490 -0.9351
H 2.2254 3.0742 1.1410
H -2.4705 -3.6983 1.7179
C -2.5261 -0.3652 1.0853
H -0.9929 0.7292 0.0756
C 1.8888 2.0120 -2.1699
C 2.8564 0.8541 -2.1498
H 3.4783 3.0437 -0.1317
C 0.7747 -1.2694 -0.4641
H 0.9698 1.7349 -2.6794
C -2.9630 -1.6133 1.5530
H -0.3144 -3.4755 0.5510
O 2.4384 -0.2994 -1.5452
H 1.3851 -2.1620 -0.5797
H -4.5702 -2.6336 2.2653
C 1.5066 2.5624 -0.8004
H 2.8470 1.5333 0.5026
H -4.8276 -0.9944 2.0686